## Electron affinities of radicals (calculated, isolated molecules, 298.15 K, ±0.03 eV)

| radical | anion | electron affinity (eV) |
| --- | --- | --- |
| CC1=C[N]C=C1 | Cc1cc[n-]c1 | 2.034 |
| CC1=C(C(F)F)[N]C=C1 | Cc1cc[n-]c1C(F)F | 2.592 |
| Cc1ccc(C(=O)[N]c2cnc(P(C)C)c(OC(F)(F)F)c2N)s1 | Cc1ccc(C(=O)[N-]c2cnc(P(C)C)c(OC(F)(F)F)c2N)s1 | 3.358 |
| Cc1ccc(C(=O)Nc2cnc(P(C)C)c(OC(F)(F)F)c2[NH])s1 | Cc1ccc(C(=O)Nc2cnc(P(C)C)c(OC(F)(F)F)c2[NH-])s1 | 3.020 |